**Heats of reaction (calculated, isolated molecules, 298.15 K, ±3 kJ/mol)**

reaction: type | ΔH (kJ/mol)
- C=C(C)C1CCOC1=O + ClCl (chlorine) -> C=C(C)C1(Cl)CCOC1=O + Cl (hydrogen chloride): chlorination of a saturated carbon | -114.2